**Electron affinities of radicals, calculated (gas phase, 298.15 K, machine-learned potential, ±0.02 eV)**

radical: anion; electron affinity (eV)
[CH2]C(=O)OC1CCC(C#N)C(Cl)C1: [CH2-]C(=O)OC1CCC(C#N)C(Cl)C1; 2.278